**Bonds broken and formed (computed, isolated molecules, 298.15 K, bond dissociation enthalpies in kcal/mol, ±0.5 kcal/mol)**

CC(C)C(C)C + chloromethane (CCl) → CC(C)C(C)(C)C + hydrogen chloride (Cl); broken C-H in CC(C)C(C)C 96.6, C-Cl in chloromethane (CCl) 83.6; formed C-C in CC(C)C(C)(C)C 85.8, H-Cl in hydrogen chloride (Cl) 103.0; ΔH 180.2 - 188.8 = -8.6 kcal/mol

CC(C)C(C)CBr + hydrogen peroxide (OO) → CC(C)C(O)CBr + methanol (CO); broken C-C in CC(C)C(C)CBr 84.8, O-O in hydrogen peroxide (OO) 50.1; formed C-O in CC(C)C(O)CBr 93.1, C-O in methanol (CO) 91.8; ΔH 134.9 - 184.9 = -50.0 kcal/mol